# Tautomers, computed (gas phase, 298.15 K, machine-learned potential, ±0.3 kcal/mol)

tautomer A: tautomer B | ΔH (A to B) (kcal/mol) | ΔG (A to B) (kcal/mol)
Oc1cccc(Cl)n1: O=c1cccc(Cl)[nH]1 | 3.3 | 3.1
N#CCCC(=N)O: N#CCCC(N)=O | -12.8 | -13.7
N#CCCC(=N)O: N#CCC=C(N)O | 10.9 | 11.0